Calculated reaction enthalpies from bond strengths (isolated molecules, 298.15 K, bond dissociation enthalpies in kJ/mol, ±2 kJ/mol)

CSc1ccccc1N(C)C + methane (C) -> CSc1ccccc1C + dimethylamine (CNC)
Broken: C-N in CSc1ccccc1N(C)C 389.0, C-H in methane (C) 438.0
Formed: C-C in CSc1ccccc1C 425.9, N-H in dimethylamine (CNC) 392.6
ΔH = 827.0 - 818.5 = 8.5 kJ/mol

Cc1ccccc1C1CC1 + chlorine (ClCl) -> Cc1cccc(Cl)c1C1CC1 + hydrogen chloride (Cl)
Broken: C-H in Cc1ccccc1C1CC1 468.7, Cl-Cl in chlorine (ClCl) 242.0
Formed: C-Cl in Cc1cccc(Cl)c1C1CC1 396.2, H-Cl in hydrogen chloride (Cl) 431.1
ΔH = 710.7 - 827.3 = -116.6 kJ/mol